Enthalpies of homolysis (calculated, gas phase, 298.15 K, ±2 kJ/mol)

**CC(=O)c1cnc(C(C)=O)cn1**

bond	radicals formed	enthalpy of homolysis (kJ/mol)
C-C	[CH3] + CC(=O)c1cnc([C]=O)cn1	373
C-C	C[C]=O + CC(=O)c1cn[c]cn1	390
C-H	[CH2]C(=O)c1cnc(C(C)=O)cn1 + [H]	399
C-H	CC(=O)c1[c]nc(C(C)=O)cn1 + [H]	458

**CC(=O)c1cnc(C(N)=O)cn1**

bond	radicals formed	enthalpy of homolysis (kJ/mol)
C-C	[CH3] + NC(=O)c1cnc([C]=O)cn1	374
C-C	C[C]=O + NC(=O)c1cn[c]cn1	391
C-C	CC(=O)c1cn[c]cn1 + N[C]=O	415
C-N	CC(=O)c1cnc([C]=O)cn1 + [NH2]	442
C-H	[CH2]C(=O)c1cnc(C(N)=O)cn1 + [H]	400
C-H	CC(=O)c1[c]nc(C(N)=O)cn1 + [H]	460
N-H	CC(=O)c1cnc(C([NH])=O)cn1 + [H]	490
C-H	CC(=O)c1cnc(C(N)=O)[c]n1 + [H]	461

**CC(=O)c1cnc(C=O)cn1**

bond	radicals formed	enthalpy of homolysis (kJ/mol)
C-C	[CH3] + O=[C]c1cnc(C=O)cn1	374
C-C	C[C]=O + O=Cc1cn[c]cn1	390
C-C	CC(=O)c1cn[c]cn1 + [CH]=O	388
C-H	[CH2]C(=O)c1cnc(C=O)cn1 + [H]	399
C-H	CC(=O)c1[c]nc(C=O)cn1 + [H]	460
C-H	CC(=O)c1cnc([C]=O)cn1 + [H]	391
C-H	CC(=O)c1cnc(C=O)[c]n1 + [H]	458